## Conformers (computed, isolated molecules, atoms numbered as in the SMILES, hydrogens last, machine-learned potential, ±0.1 kcal/mol)

### CC(=O)O/C=C/N

conformer: shape, energy above the lowest (kcal/mol)
- 1: C1-C2-O4-C5 180°; C2-O4-C5-C6 -174°; C5-C6-N7-H13 -141°, 0.00
- 2: C1-C2-O4-C5 -177°; C2-O4-C5-C6 -31°; C5-C6-N7-H13 -15°, 2.78
- 3: C1-C2-O4-C5 3°; C2-O4-C5-C6 -116°; C5-C6-N7-H13 145°, 5.95

14
CC(=O)O/C=C/N conformer 1, 0.00 kcal/mol
C -0.5903 2.6616 0.6869
C -0.9410 1.2835 0.2155
O -2.0473 0.8887 -0.0405
O 0.1734 0.5249 0.1112
C -0.0014 -0.7869 -0.3155
C 1.0569 -1.5932 -0.3140
N 1.0699 -2.8893 -0.8420
H 0.1017 3.1240 -0.0134
H -1.4943 3.2537 0.7664
H -0.0937 2.6016 1.6529
H -0.9952 -1.0436 -0.6457
H 2.0083 -1.2268 0.0453
H 1.6029 -3.5374 -0.2851
H 0.1501 -3.2608 -1.0221

14
CC(=O)O/C=C/N conformer 2, 2.78 kcal/mol
C 0.6602 -1.8618 1.9304
C 0.0819 -0.7281 1.1362
O -0.8521 -0.0495 1.4684
O 0.7706 -0.5817 -0.0174
C 0.4768 0.4386 -0.9185
C -0.7156 0.9917 -1.1461
N -0.9488 1.8880 -2.1958
H 1.6918 -1.6351 2.1913
H 0.0722 -2.0069 2.8291
H 0.6630 -2.7686 1.3300
H 1.3560 0.6878 -1.4932
H -1.5793 0.7298 -0.5596
H -0.1084 2.2561 -2.6143
H -1.5683 2.6398 -1.9405

14
CC(=O)O/C=C/N conformer 3, 5.95 kcal/mol
C 0.7483 -1.2438 1.4536
C 1.5980 -1.1174 0.2197
O 2.5444 -1.8087 -0.0239
O 1.2509 -0.1491 -0.6760
C 0.1859 0.6964 -0.3894
C -0.9022 0.6672 -1.1567
N -2.0419 1.4488 -0.9671
H 0.8019 -0.3337 2.0489
H -0.2948 -1.3975 1.1855
H 1.1185 -2.0810 2.0335
H 0.3358 1.3966 0.4216
H -0.9570 -0.0509 -1.9632
H -2.4835 1.7317 -1.8259
H -1.9045 2.2415 -0.3607

### COC/C=C/N

- 1: C1-O2-C3-C4 69°; O2-C3-C4-C5 -114°; C4-C5-N6-H14 150°, 0.00
- 2: C1-O2-C3-C4 70°; O2-C3-C4-C5 -117°; C4-C5-N6-H14 -150°, 0.04
- 3: C1-O2-C3-C4 -176°; O2-C3-C4-C5 -116°; C4-C5-N6-H14 -18°, 0.33
- 4: C1-O2-C3-C4 -179°; O2-C3-C4-C5 4°; C4-C5-N6-H14 148°, 1.23
- 5: C1-O2-C3-C4 69°; O2-C3-C4-C5 105°; C4-C5-N6-H14 19°, 1.27

15
COC/C=C/N conformer 1, 0.00 kcal/mol
C -1.7311 0.5354 1.2463
O -1.7941 -0.7225 0.6142
C -0.9928 -0.7767 -0.5584
C 0.4730 -0.7450 -0.2786
C 1.2515 0.2764 -0.6500
N 2.6000 0.4343 -0.3457
H -2.3867 0.4906 2.1112
H -0.7172 0.7761 1.5723
H -2.0778 1.3280 0.5737
H -1.2782 -1.7084 -1.0449
H -1.2581 0.0528 -1.2264
H 0.8929 -1.5766 0.2770
H 0.8208 1.1102 -1.1925
H 3.1306 0.9364 -1.0361
H 3.0673 -0.4110 -0.0620

15
COC/C=C/N conformer 2, 0.04 kcal/mol
C -1.4652 1.5734 0.3766
O -0.3051 1.6145 1.1743
C 0.2994 0.3363 1.3152
C 0.9309 -0.1632 0.0586
C 0.5150 -1.2711 -0.5632
N 1.1106 -1.8611 -1.6739
H -1.2470 1.2418 -0.6413
H -1.8680 2.5818 0.3482
H -2.2133 0.9001 0.8094
H 1.0429 0.4678 2.1000
H -0.4443 -0.3893 1.6691
H 1.7601 0.4093 -0.3436
H -0.3174 -1.8348 -0.1577
H 0.4755 -2.3506 -2.2800
H 1.7259 -1.2550 -2.1916

15
COC/C=C/N conformer 3, 0.33 kcal/mol
C 1.7272 -0.3657 2.1273
O 0.9009 0.3530 1.2441
C 0.6026 -0.4103 0.0864
C -0.1985 0.4103 -0.8574
C -1.4498 0.0860 -1.1943
N -2.2352 0.7347 -2.1438
H 1.9253 0.2737 2.9824
H 1.2383 -1.2835 2.4708
H 2.6763 -0.6360 1.6529
H 1.5458 -0.7336 -0.3737
H 0.0473 -1.3145 0.3668
H 0.2704 1.2942 -1.2742
H -1.9124 -0.7945 -0.7647
H -1.9180 1.6608 -2.3803
H -3.2202 0.7256 -1.9421

15
COC/C=C/N conformer 4, 1.23 kcal/mol
C -1.8249 1.8255 -0.0229
O -0.7049 1.0049 0.2026
C -0.7144 -0.1190 -0.6463
C 0.4706 -0.9868 -0.3767
C 1.3532 -0.7481 0.5945
N 2.4185 -1.5826 0.9437
H -1.8441 2.1946 -1.0532
H -1.7518 2.6694 0.6570
H -2.7569 1.2859 0.1719
H -1.6452 -0.6848 -0.4964
H -0.7115 0.2105 -1.6947
H 0.5778 -1.8570 -1.0149
H 1.2309 0.1196 1.2268
H 3.2274 -1.0881 1.2801
H 2.6752 -2.2440 0.2286

### CP(C)/C=C/N

- 1: C1-P2-C4-C5 131°; C4-C5-N6-H15 154°, 0.00
- 2: C1-P2-C4-C5 -54°; C4-C5-N6-H15 153°, 3.48

16
CP(C)/C=C/N conformer 1, 0.00 kcal/mol
C 1.0070 1.6516 -1.0127
P -0.5266 0.6602 -0.7900
C -0.2209 -0.5826 -2.1119
C -0.0768 -0.2997 0.6617
C -0.9154 -0.3843 1.7065
N -0.7308 -1.1539 2.8406
H 0.9688 2.1694 -1.9713
H 1.9008 1.0257 -0.9864
H 1.0747 2.3987 -0.2237
H -0.2781 -0.0975 -3.0865
H -0.9867 -1.3554 -2.0693
H 0.7603 -1.0491 -2.0080
H 0.8728 -0.8322 0.6926
H -1.8633 0.1399 1.6753
H -1.1975 -0.8316 3.6691
H 0.2117 -1.4592 3.0138

16
CP(C)/C=C/N conformer 2, 3.48 kcal/mol
C -1.3277 1.1471 1.1214
P 0.3507 1.4123 0.4133
C 1.2947 0.3007 1.5359
C 0.2634 0.4189 -1.1038
C -0.0823 -0.8760 -1.1568
N -0.2439 -1.6295 -2.3076
H -1.5777 0.0883 1.2016
H -2.0672 1.6348 0.4885
H -1.3762 1.5978 2.1130
H 1.3225 0.7467 2.5302
H 2.3178 0.2085 1.1758
H 0.8554 -0.6949 1.6133
H 0.4994 0.9310 -2.0310
H -0.3242 -1.4195 -0.2503
H -0.0878 -2.6167 -2.2080
H 0.1831 -1.2495 -3.1355